Computed proton affinities (gas phase, 298.15 K, from a machine-learned potential, ±0.5 kcal/mol)

**OCCC1CC1 ((2-hydroxyethyl)cyclopropane)**

ion formed: atom | proton affinity (kcal/mol)
[OH2+]CCC1CC1: O | 194.2

**FC(F)(F)CN=C=S**

FC(F)(F)C[NH+]=C=S: N | 184.6
FC(F)(F)CN=C=[SH+]: S | 180.7

**CSc1ccccc1F**

C[SH+]c1ccccc1F: S | 200.0